A distorted molecule: computed positions (Å), relaxed positions (Å), forces (eV/Å, ±0.009) and work on the way back, half of force times distance (eV); atoms in the order of the SMILES, hydrogens last

C=CCOC(=O)C[SiH3]

{"atoms": ["C", "C", "C", "O", "C", "O", "C", "Si", "H", "H", "H", "H", "H", "H", "H", "H", "H", "H"],
 "positions": [[2.341, -1.194, -1.348], [1.766, -0.308, -1.966], [0.526, 0.326, -1.637], [-0.029, -0.244, -0.431], [-1.236, 0.344, -0.107], [-1.739, 1.239, -0.782], [-1.684, -0.274, 1.095], [-1.067, 0.575, 2.666], [3.343, -1.625, -1.576], [1.833, -1.616, -0.381], [2.263, 0.055, -2.866], [0.656, 1.408, -1.502], [-0.186, 0.222, -2.564], [-1.406, -1.355, 1.223], [-2.783, -0.195, 1.177], [-1.508, 0.059, 3.868], [0.429, 0.58, 2.639], [-1.419, 1.964, 2.58]],
 "relaxed_positions": [[2.383, -1.247, -1.272], [1.808, -0.294, -2.001], [0.505, 0.363, -1.699], [-0.05, -0.203, -0.509], [-1.23, 0.326, -0.133], [-1.788, 1.203, -0.743], [-1.715, -0.283, 1.143], [-1.049, 0.635, 2.647], [3.334, -1.665, -1.568], [1.919, -1.625, -0.374], [2.294, 0.071, -2.898], [0.632, 1.437, -1.562], [-0.2, 0.229, -2.521], [-1.401, -1.324, 1.206], [-2.802, -0.225, 1.159], [-1.597, -0.001, 3.86], [0.423, 0.555, 2.673], [-1.467, 2.046, 2.594]],
 "forces": [[3.477, -7.366, 6.608], [-1.31, 4.913, -4.833], [-2.457, 0.761, -1.175], [-0.663, 1.084, -1.184], [1.239, 1.084, -2.721], [0.603, -1.526, 1.466], [-2.012, -1.57, 2.82], [1.889, 0.911, -2.021], [-1.065, 0.448, -0.038], [1.195, 0.701, -1.853], [-0.331, 0.316, 0.0], [-0.085, -0.253, 0.029], [0.866, 0.099, 1.917], [-0.137, 1.031, -0.566], [0.379, -0.09, -0.174], [-0.866, -1.079, 1.63], [-0.319, -0.218, 0.081], [-0.403, 0.754, 0.014]],
 "work": [[0.519], [0.091], [0.076], [0.075], [0.029], [0.041], [0.106], [0.064], [-0.004], [0.042], [-0.003], [-0.004], [0.036], [0.02], [-0.001], [0.064], [0.005], [0.041]]}

Sum of the work: 1.199 eV. Energy above the relaxed shape: 1.168 eV